**Calculated dissociation curves (isolated molecules, molecules kept rigid in the shapes that they have in contact, zero with the same shapes far apart, from a machine-learned potential, ±0.1 kcal/mol)**

**CNC(N)=O and methane, C, C···C**

distance (Å),interaction energy (kcal/mol)
3.08,-0.4
3.28,-1.4
3.48,-1.6
3.68,-1.5
3.88,-1.3
4.18,-0.9
4.48,-0.6
4.98,-0.3
5.48,-0.2
6.48,-0.1
7.48,0.0
9.48,0.0

**CSSCC=O and benzene, c1ccccc1, S···C**

distance (Å),interaction energy (kcal/mol)
3.22,-2.6
3.42,-4.6
3.62,-5.1
3.82,-4.8
4.02,-4.2
4.32,-3.3
4.62,-2.4
5.12,-1.5
5.62,-0.9
6.62,-0.4
7.62,-0.2
9.62,0.0